# Bond dissociation enthalpies (calculated, isolated molecules, 298.15 K, from a machine-learned potential, ±2 kJ/mol)

## C#CCC=CC1CC1c1ccc(C)cc1

bond	radicals formed	bond dissociation enthalpy (kJ/mol)
C-H	C#C[CH]C=CC1CC1c1ccc(C)cc1 + [H] (hydrogen atom)	324
C-H	C#CCC=CC1CC1c1ccc([CH2])cc1 + [H] (hydrogen atom)	373
C-C	C#C[CH2] + [CH]=CC1CC1c1ccc(C)cc1	380
C-H	C#CCC=C[C]1CC1c1ccc(C)cc1 + [H] (hydrogen atom)	401
C-H	C#CCC=CC1C[C]1c1ccc(C)cc1 + [H] (hydrogen atom)	404
C-C	C#CCC=CC1CC1c1cc[c]cc1 + [CH3] (methyl radical)	432
C-H	C#CCC=CC1[CH]C1c1ccc(C)cc1 + [H] (hydrogen atom)	452
C-C	[C]#C + [CH2]C=CC1CC1c1ccc(C)cc1	454
C-H	C#CCC=[C]C1CC1c1ccc(C)cc1 + [H] (hydrogen atom)	454
C-H	C#CC[C]=CC1CC1c1ccc(C)cc1 + [H] (hydrogen atom)	460
C-H	C#CCC=CC1CC1c1[c]cc(C)cc1 + [H] (hydrogen atom)	465
C-C	[CH]=CCC#C + Cc1ccc(C2[CH]C2)cc1	465
C-C	C#CCC=CC1[CH]C1 + Cc1cc[c]cc1	469
C-H	C#CCC=CC1CC1c1c[c]c(C)cc1 + [H] (hydrogen atom)	470
C-H	[C]#CCC=CC1CC1c1ccc(C)cc1 + [H] (hydrogen atom)	558

## C=CC(OC(C)=O)c1ccc(OC)cc1

bond	radicals formed	bond dissociation enthalpy (kJ/mol)
C-O	C=CC(OC(C)=O)c1ccc([O])cc1 + [CH3] (methyl radical)	273
C-O	C=C[CH]c1ccc(OC)cc1 + CC([O])=O	281
C-H	C=C[C](OC(C)=O)c1ccc(OC)cc1 + [H] (hydrogen atom)	333
C-C	[CH]=C (vinyl radical) + COc1ccc([CH]OC(C)=O)cc1	367
C-C	C=C[CH]OC(C)=O + COc1cc[c]cc1	368
C-C	C=CC(O[C]=O)c1ccc(OC)cc1 + [CH3] (methyl radical)	393
C-H	[CH2]Oc1ccc(C(C=C)OC(C)=O)cc1 + [H] (hydrogen atom)	409
C-H	[CH2]C(=O)OC(C=C)c1ccc(OC)cc1 + [H] (hydrogen atom)	413
C-O	C=CC([O])c1ccc(OC)cc1 + C[C]=O (acetyl radical)	420
C-O	C=CC(OC(C)=O)c1cc[c]cc1 + C[O] (methoxy radical)	427
C-H	C=[C]C(OC(C)=O)c1ccc(OC)cc1 + [H] (hydrogen atom)	459
C-H	[CH]=CC(OC(C)=O)c1ccc(OC)cc1 + [H] (hydrogen atom)	468
C-H	C=CC(OC(C)=O)c1c[c]c(OC)cc1 + [H] (hydrogen atom)	471
C-H	C=CC(OC(C)=O)c1[c]cc(OC)cc1 + [H] (hydrogen atom)	474

## C=CC(=O)CC(=O)c1ccc(C(F)(F)F)cc1

bond	radicals formed	bond dissociation enthalpy (kJ/mol)
C-C	C=C[C]=O + [CH2]C(=O)c1ccc(C(F)(F)F)cc1	326
C-C	[CH2]C(=O)C=C + O=[C]c1ccc(C(F)(F)F)cc1	331
C-H	C=CC(=O)[CH]C(=O)c1ccc(C(F)(F)F)cc1 + [H] (hydrogen atom)	392
C-C	[CH]=C (vinyl radical) + O=[C]CC(=O)c1ccc(C(F)(F)F)cc1	408
C-C	C=CC(=O)C[C]=O + FC(F)(F)c1cc[c]cc1	415
C-C	C=CC(=O)CC(=O)c1cc[c]cc1 + F[C](F)F	459
C-H	[CH]=CC(=O)CC(=O)c1ccc(C(F)(F)F)cc1 + [H] (hydrogen atom)	464
C-H	C=[C]C(=O)CC(=O)c1ccc(C(F)(F)F)cc1 + [H] (hydrogen atom)	467
C-H	C=CC(=O)CC(=O)c1[c]cc(C(F)(F)F)cc1 + [H] (hydrogen atom)	478
C-H	C=CC(=O)CC(=O)c1c[c]c(C(F)(F)F)cc1 + [H] (hydrogen atom)	478
C-F	C=CC(=O)CC(=O)c1ccc([C](F)F)cc1 + [F] (fluorine atom)	488

## C#CN1CC(CN)CC1=O

bond	radicals formed	bond dissociation enthalpy (kJ/mol)
C-C	C#CN1C[CH]CC1=O + [CH2]N	341
C-N	C#CN1CC([CH2])CC1=O + [NH2] (amino radical)	362
C-H	C#CN1CC([CH]N)CC1=O + [H] (hydrogen atom)	387
C-H	C#CN1[CH]C(CN)CC1=O + [H] (hydrogen atom)	395
C-H	C#CN1CC(CN)[CH]C1=O + [H] (hydrogen atom)	398
C-H	C#CN1C[C](CN)CC1=O + [H] (hydrogen atom)	407
N-H	C#CN1CC(C[NH])CC1=O + [H] (hydrogen atom)	417
C-H	[C]#CN1CC(CN)CC1=O + [H] (hydrogen atom)	513
C-N	[C]#C + NCC1C[N]C(=O)C1	518

## C#CC1CC(Br)CCC1=O

bond	radicals formed	bond dissociation enthalpy (kJ/mol)
C-Br	C#CC1C[CH]CCC1=O + [Br] (bromine atom)	298
C-H	C#C[C]1CC(Br)CCC1=O + [H] (hydrogen atom)	349
C-H	C#CC1CC(Br)C[CH]C1=O + [H] (hydrogen atom)	387
C-H	C#CC1CC(Br)[CH]CC1=O + [H] (hydrogen atom)	404
C-H	C#CC1[CH]C(Br)CCC1=O + [H] (hydrogen atom)	408
C-H	C#CC1C[C](Br)CCC1=O + [H] (hydrogen atom)	411
C-C	[C]#C + O=C1[CH]CC(Br)CC1	482
C-H	[C]#CC1CC(Br)CCC1=O + [H] (hydrogen atom)	559

## COc1cccc(S(C)(=O)=O)c1N(C)C

bond	radicals formed	bond dissociation enthalpy (kJ/mol)
C-O	[CH3] (methyl radical) + CN(C)c1c([O])cccc1S(C)(=O)=O	260
C-N	C[N]c1c(OC)cccc1S(C)(=O)=O + [CH3] (methyl radical)	294
C-S	COc1cccc([S](=O)=O)c1N(C)C + [CH3] (methyl radical)	299
C-S	COc1ccc[c]c1N(C)C + C[S](=O)=O	338
C-N	COc1[c]c(S(C)(=O)=O)ccc1 + C[N]C	384
C-H	[CH2]N(C)c1c(OC)cccc1S(C)(=O)=O + [H] (hydrogen atom)	385
C-H	[CH2]Oc1cccc(S(C)(=O)=O)c1N(C)C + [H] (hydrogen atom)	410
C-O	C[O] (methoxy radical) + CN(C)c1[c]cccc1S(C)(=O)=O	415
C-H	[CH2]S(=O)(=O)c1cccc(OC)c1N(C)C + [H] (hydrogen atom)	433
C-H	COc1[c]ccc(S(C)(=O)=O)c1N(C)C + [H] (hydrogen atom)	468
C-H	COc1c[c]cc(S(C)(=O)=O)c1N(C)C + [H] (hydrogen atom)	473
C-H	COc1cc[c]c(S(C)(=O)=O)c1N(C)C + [H] (hydrogen atom)	484

## CC1CC([N+](=O)[O-])C(=O)O1

bond	radicals formed	bond dissociation enthalpy (kJ/mol)
C-N	CC1C[CH]C(=O)O1 + O=[N+][O-]	214
C-C	[CH3] (methyl radical) + O=C1O[CH]CC1[N+](=O)[O-]	383
C-H	C[C]1CC([N+](=O)[O-])C(=O)O1 + [H] (hydrogen atom)	405
C-H	CC1C[C]([N+](=O)[O-])C(=O)O1 + [H] (hydrogen atom)	405
C-H	CC1[CH]C([N+](=O)[O-])C(=O)O1 + [H] (hydrogen atom)	417
C-H	[CH2]C1CC([N+](=O)[O-])C(=O)O1 + [H] (hydrogen atom)	434

## Nc1ccc(Br)c(C(=O)O)c1

bond	radicals formed	bond dissociation enthalpy (kJ/mol)
C-Br	Nc1cc[c]c(C(=O)O)c1 + [Br] (bromine atom)	327
N-H	[NH]c1ccc(Br)c(C(=O)O)c1 + [H] (hydrogen atom)	383
C-C	Nc1c[c]c(Br)cc1 + O=[C]O	429
C-N	[NH2] (amino radical) + O=C(O)c1c[c]ccc1Br	440
C-O	Nc1ccc(Br)c([C]=O)c1 + [OH] (hydroxyl radical)	443
O-H	Nc1ccc(Br)c(C([O])=O)c1 + [H] (hydrogen atom)	446
C-H	Nc1[c]cc(Br)c(C(=O)O)c1 + [H] (hydrogen atom)	475
C-H	Nc1[c]c(C(=O)O)c(Br)cc1 + [H] (hydrogen atom)	476
C-H	Nc1c[c]c(Br)c(C(=O)O)c1 + [H] (hydrogen atom)	476